Calculated dissociation curves (isolated molecules, molecules kept rigid in the shapes that they have in contact, zero with the same shapes far apart, from a machine-learned potential, ±0.1 kcal/mol)

**O=C(F)C1CC1 and O=c1cccc[nH]1 (2-pyridone), O···H**

distance (Å)	energy (kcal/mol)
1.59	-3.6
1.79	-7.9
1.99	-8.9
2.19	-8.3
2.39	-7.3
2.69	-5.7
2.99	-4.2
3.49	-2.6
3.99	-1.7
4.99	-0.7
5.99	-0.4
7.99	-0.1

**S (hydrogen sulfide) and CP (methylphosphine), S···P**

distance (Å)	energy (kcal/mol)
3.54	-1.0
3.74	-2.0
3.94	-2.2
4.14	-2.1
4.34	-1.8
4.64	-1.4
4.94	-1.0
5.44	-0.6
5.94	-0.4
6.94	-0.2
7.94	-0.1
9.94	0.0

**CO (methanol) and CBr (bromomethane), H···Br**

distance (Å)	energy (kcal/mol)
2.30	-1.7
2.50	-3.7
2.70	-4.1
2.90	-3.9
3.10	-3.4
3.40	-2.5
3.70	-1.9
4.20	-1.1
4.70	-0.7
5.70	-0.3
6.70	-0.1
8.70	-0.1

**CC(=O)/N=C/N and CSC (dimethyl sulfide), C···S**

distance (Å)	energy (kcal/mol)
3.12	-4.1
3.32	-6.4
3.52	-6.9
3.72	-6.6
3.92	-5.9
4.22	-4.7
4.52	-3.7
5.02	-2.4
5.52	-1.6
6.52	-0.8
7.52	-0.4
9.52	-0.2

**C[C@@H](Br)CCO and CCl (chloromethane), C···Cl**

distance (Å)	energy (kcal/mol)
3.23	-2.2
3.43	-4.0
3.63	-4.4
3.83	-4.2
4.03	-3.7
4.33	-2.9
4.63	-2.2
5.13	-1.3
5.63	-0.8
6.63	-0.4
7.63	-0.2
9.63	-0.1

**C=C(C)/C=N/N and CS (methanethiol), H···S**

distance (Å)	energy (kcal/mol)
2.22	-2.6
2.42	-4.7
2.62	-5.2
2.82	-4.9
3.02	-4.3
3.32	-3.3
3.62	-2.5
4.12	-1.5
4.62	-0.9
5.62	-0.4
6.62	-0.2
8.62	-0.1